# Computed conformers (isolated molecules, atoms numbered as in the SMILES, hydrogens last, from a machine-learned potential, ±0.4 kJ/mol)

## C=CNS(=O)(=O)c1ccncc1S(=O)(=O)c1cccc(Cl)c1

| conformer | shape | relative energy (kJ/mol) |
| --- | --- | --- |
| 1 | C1-C2-N3-S4 147°; C2-N3-S4-O5 40°; N3-S4-C7-C8 111°; C11-C12-S13-O14 -13°; C12-S13-C16-C17 116°; hydrogen bond N3-H···O15 1.94 Å | 0.00 |
| 2 | C1-C2-N3-S4 -146°; C2-N3-S4-O5 -173°; N3-S4-C7-C8 -111°; C11-C12-S13-O14 143°; C12-S13-C16-C17 67°; hydrogen bond N3-H···O14 1.94 Å | 0.34 |
| 3 | C1-C2-N3-S4 149°; C2-N3-S4-O5 175°; N3-S4-C7-C8 110°; C11-C12-S13-O14 91°; C12-S13-C16-C17 103°; hydrogen bond N3-H···O15 1.95 Å | 17.72 |

## C[C@@H](C[Si](C)(C)[C@@H]1C[C@@H]2CNCC[C@H]21)[C@@]12CCCN[C@H]1CCC2

| conformer | shape | relative energy (kJ/mol) |
| --- | --- | --- |
| 1 | C1-C2-C3-Si4 -74°; C2-C3-Si4-C5 -175°; C3-Si4-C7-C8 74°; C1-C2-C15-C16 45°; C8 on C9 equatorial; C7 on C14 equatorial; C2 on C15 axial; C23 on C15 equatorial; C21 on C20 equatorial | 0.00 |
| 2 | C1-C2-C3-Si4 -71°; C2-C3-Si4-C5 -157°; C3-Si4-C7-C8 -170°; C1-C2-C15-C16 44°; C8 on C9 equatorial; C7 on C14 equatorial; C2 on C15 axial; C23 on C15 equatorial; C21 on C20 equatorial | 2.93 |
| 3 | C1-C2-C3-Si4 -161°; C2-C3-Si4-C5 -78°; C3-Si4-C7-C8 153°; C1-C2-C15-C16 -86°; C8 on C9 equatorial; C7 on C14 equatorial; C2 on C15 axial; C23 on C15 equatorial; C21 on C20 equatorial | 10.83 |
| 4 | C1-C2-C3-Si4 -67°; C2-C3-Si4-C5 78°; C3-Si4-C7-C8 68°; C1-C2-C15-C16 48° | 11.57 |
| 5 | C1-C2-C3-Si4 72°; C2-C3-Si4-C5 -165°; C3-Si4-C7-C8 -70°; C1-C2-C15-C16 -45°; C8 on C9 equatorial; C7 on C14 equatorial; C2 on C15 axial; C23 on C15 equatorial; C21 on C20 equatorial | 16.07 |

## C[C@@H](C[Si](C)(C)[C@@H]1C[C@@H]2CNCC[C@H]21)[C@]12CCCN[C@H]1CCC2

| conformer | shape | relative energy (kJ/mol) |
| --- | --- | --- |
| 1 | C1-C2-C3-Si4 -92°; C2-C3-Si4-C5 -73°; C3-Si4-C7-C8 -74°; C1-C2-C15-C16 163° | 0.00 |
| 2 | C1-C2-C3-Si4 -67°; C2-C3-Si4-C5 -158°; C3-Si4-C7-C8 150°; C1-C2-C15-C16 160° | 1.31 |
| 3 | C1-C2-C3-Si4 -69°; C2-C3-Si4-C5 94°; C3-Si4-C7-C8 173°; C1-C2-C15-C16 162° | 2.23 |
| 4 | C1-C2-C3-Si4 -73°; C2-C3-Si4-C5 -34°; C3-Si4-C7-C8 57°; C1-C2-C15-C16 161° | 3.31 |
| 5 | C1-C2-C3-Si4 -76°; C2-C3-Si4-C5 -46°; C3-Si4-C7-C8 -58°; C1-C2-C15-C16 162° | 4.96 |